# Computed proton affinities (isolated molecules, 298.15 K, ±0.5 kcal/mol)

## COC1(B(O)O)CCCCCC1

ion formed	atom	proton affinity (kcal/mol)
C[OH+]C1(B(O)O)CCCCCC1	O	207.9
COC1(B(O)[OH2+])CCCCCC1	O	185.5

## COC1(Br)CCOC1

ion formed	atom	proton affinity (kcal/mol)
COC1(Br)CC[OH+]C1	O	194.1
C[OH+]C1(Br)CCOC1	O	188.3

## COC1(C(=O)Nc2cnc(C(=O)[N+](=O)[O-])c(NC(C)=O)n2)CCC1

ion formed	atom	proton affinity (kcal/mol)
COC1(C(=O)Nc2cnc(C(=O)[N+](=O)[O-])c(NC(C)=O)[nH+]2)CCC1	N	223.2
COC1(C(=O)Nc2cnc(C(=O)[N+](=O)[O-])c(NC(C)=[OH+])n2)CCC1	O	220.0
COC1(C(=[OH+])Nc2cnc(C(=O)[N+](=O)[O-])c(NC(C)=O)n2)CCC1	O	219.3
COC1(C(=O)Nc2c[nH+]c(C(=O)[N+](=O)[O-])c(NC(C)=O)n2)CCC1	N	214.2
C[OH+]C1(C(=O)Nc2cnc(C(=O)[N+](=O)[O-])c(NC(C)=O)n2)CCC1	O	210.4